Calculated enthalpies of isomers (gas phase, 298.15 K)

**C5H6N4OS (±0.2 kcal/mol)**

isomer: ΔH relative to the lowest isomer listed (kcal/mol)
- CC(=O)N/C=C/c1nnsn1: 4.5
- CC(=O)N/C=C\c1nnsn1: 0.0

**C8H9NO3 (±0.2 kcal/mol)**

- O=C(O)C[C@H]1N[C@H]1c1ccco1: 0.9
- O=C(O)C[C@H]1N[C@@H]1c1ccco1: 0.0

**C6H10O4 (±0.2 kcal/mol)**

- O=C(O)[C@H]1C[C@@H](CO)CO1: 1.1
- O=C(O)[C@H]1C[C@H](CO)CO1: 0.0

**C6H10O4S (±0.2 kcal/mol)**

- COC(=O)[C@H](C=O)C[S@@](C)=O: 0.5
- COC(=O)[C@H](C=O)C[S@](C)=O: 0.0

**C7H10O (±0.18 kcal/mol)**

- C/C=C/C=C\C=C/O: 1.3
- C/C=C/C=C\C=C\O: 1.2
- C/C=C/C=C/C=C\O: 0.1
- C/C=C/C=C/C=C/O: 0.0

**C12H15ClN4O2S2 (±0.3 kcal/mol)**

- C/C(=N\c1nc(S(N)(=O)=O)cs1)[C@@H]1CC[C@](Cl)(C#N)CC1: 0.3
- C/C(=N\c1nc(S(N)(=O)=O)cs1)[C@@H]1CC[C@@](Cl)(C#N)CC1: 0.0

**C5H10S2Si (±0.4 kcal/mol)**

- CC#CCSSC[SiH3]: 4.4
- C=C[C@H](S)S/C=C/[SiH3]: 0.0

**C11H18 (±0.2 kcal/mol)**

- C#CC[C@@H]1CC[C@H](CC)CC1: 1.6
- C#CC[C@@H]1CC[C@@H](CC)CC1: 0.0